Computed positions (pm), relaxed molecules. Atoms in no particular order

16
C6H9Br
C -77.0 87.0 63.6
H 268.7 8.8 -120.6
H 13.7 138.1 94.4
H 103.2 -203.9 32.2
H -224.0 228.8 128.1
C 52.6 -39.4 -108.9
H -287.5 66.7 97.9
Br 208.4 -279.1 -183.3
C -70.6 -1.3 -36.1
H -193.0 100.3 243.3
C -202.4 122.2 136.9
C 134.2 -154.8 -58.7
C 190.0 -16.6 -51.2
H 198.8 27.4 47.0
H -161.7 -51.2 -67.9
H 46.7 -33.1 -216.8

Bonds of each atom but hydrogen, with their lengths:
C1: H3 108.6, C9 133.3, C11 149.5
C6: C9 148.1, C12 150.0, C13 150.8, H16 108.2
Br8: C12 191.0
C9: C1 133.3, C6 148.1, H15 108.6
C11: C1 149.5, H5 109.1, H7 108.8, H10 109.0
C12: H4 107.9, C6 150.0, Br8 191.0, C13 149.2
C13: H2 108.0, C6 150.8, C12 149.2, H14 108.0

Double bond: C1=C9

SMILES: C/C=C/[C@H]1C[C@@H]1Br

Atoms in the order of the SMILES: C11, C1, C9, C6, C13, C12, Br8

14
C3H7N3O
H 130.9 -88.2 53.2
H -63.5 112.4 -156.0
N -142.3 -165.2 -9.4
H 11.5 -178.5 -133.1
N -35.1 -107.5 -78.4
C 95.8 97.5 -50.2
H 146.0 160.3 23.2
O -10.5 173.1 -103.3
H -107.5 89.5 113.0
C 46.0 -30.1 16.1
N -160.3 -112.0 101.4
H -20.9 -16.2 226.3
C -58.5 -7.3 124.9
H 168.6 72.1 -127.8

Bonds of each atom but hydrogen, with their lengths:
N3: N5 139.9, N11 124.2
N5: N3 139.9, H4 101.0, C10 146.6
C6: H7 108.9, O8 140.8, C10 152.2, H14 109.4
O8: H2 96.3, C6 140.8
C10: H1 109.4, N5 146.6, C6 152.2, C13 152.6
N11: N3 124.2, C13 147.9
C13: H9 109.1, C10 152.6, N11 147.9, H12 108.5

Double bond: N3=N11

SMILES: OC[C@H]1CN=NN1

Atoms in the order of the SMILES: O8, C6, C10, C13, N11, N3, N5

25
C10H12O2S
H -108.8 -40.3 -232.4
H 243.7 -266.8 -14.9
C 255.0 -135.2 122.3
H -114.6 179.9 -343.3
C -136.5 289.8 -160.1
C -122.7 173.8 -235.7
H -139.1 386.2 -208.6
H -152.6 -87.0 136.5
H -186.8 -167.7 -17.2
H 329.5 -62.5 154.2
H 132.5 -312.9 222.8
C -147.4 281.0 -21.8
H 92.7 3.7 157.9
C -144.1 156.7 40.6
H 155.2 4.4 -6.1
O 312.7 -207.9 18.0
H -153.0 150.1 148.2
C -122.2 -95.1 31.8
S 226.5 -233.0 274.7
O 40.2 -265.3 -6.5
C 18.4 -151.6 31.0
H -158.8 370.6 37.6
C -130.1 40.1 -34.4
C -119.5 49.8 -173.2
C 129.6 -60.8 78.1

Bonds of each atom but hydrogen, with their lengths:
C3: H10 108.9, O16 139.6, S19 183.3, C25 152.4
C5: C6 139.1, H7 107.9, C12 139.0
C6: H4 108.1, C5 139.1, C24 138.9
C12: C5 139.0, C14 139.1, H22 108.1
C14: C12 139.1, H17 108.2, C23 139.3
O16: H2 96.5, C3 139.6
C18: H8 109.3, H9 108.8, C21 151.5, C23 150.7
S19: C3 183.3, H11 133.8
O20: C21 121.7
C21: C18 151.5, O20 121.7, C25 151.1
C23: C14 139.3, C18 150.7, C24 139.5
C24: H1 108.3, C6 138.9, C23 139.5
C25: C3 152.4, H13 109.0, H15 109.5, C21 151.1

Double bond: O20=C21
Aromatic bonds: C5:C6, C5:C12, C6:C24, C12:C14, C14:C23, C23:C24

SMILES: O=C(Cc1ccccc1)C[C@H](O)S

Atoms in the order of the SMILES: O20, C21, C18, C23, C24, C6, C5, C12, C14, C25, C3, O16, S19

16
C4H5NO6
H -118.9 -9.7 -104.2
H 185.0 40.8 -122.6
H 130.4 100.3 -361.4
O -121.3 13.2 273.1
O -127.5 -16.1 135.8
C -4.2 6.3 75.5
O 92.6 42.2 134.1
C 81.2 49.0 -152.8
O -58.6 -81.8 460.7
H 1.9 -135.8 -78.6
N -61.4 -103.4 344.0
H -44.9 53.1 -333.0
O 40.6 181.4 -186.5
C 50.0 84.0 -291.0
O -27.6 -195.5 276.9
C -17.2 -28.5 -70.2

Bonds of each atom but hydrogen, with their lengths:
O4: O5 140.5, N11 149.0
O5: O4 140.5, C6 139.1
C6: O5 139.1, O7 118.7, C16 150.4
O7: C6 118.7
C8: H2 108.4, O13 142.5, C14 145.9, C16 150.0
O9: N11 118.7
N11: O4 149.0, O9 118.7, O15 118.9
O13: C8 142.5, C14 143.2
C14: H3 108.1, C8 145.9, H12 108.3, O13 143.2
O15: N11 118.9
C16: H1 108.9, C6 150.4, C8 150.0, H10 109.3

Double bonds: C6=O7, O9=N11

SMILES: O=C(C[C@H]1CO1)OO[N+](=O)[O-]

Atoms in the order of the SMILES: O7, C6, C16, C8, C14, O13, O5, O4, N11, O9, O15

23
C8H12N2O
H -3.0 356.5 -222.9
C 5.9 -151.2 231.4
O -22.0 268.5 -35.8
H 133.5 382.1 -113.5
C 23.1 145.8 -63.2
C 148.1 4.4 -185.5
H 6.1 -274.7 55.6
C 105.7 -101.8 -108.0
C 25.4 373.7 -119.5
H 139.6 -202.4 -126.7
N -24.7 51.7 18.2
H -34.5 -55.4 263.6
H 114.5 -147.4 240.5
N 107.7 130.0 -164.5
H -232.5 -91.6 106.1
H -220.1 -208.5 -25.7
H -31.5 -229.1 297.8
H 216.9 -10.2 -267.8
C 16.9 -72.7 -4.3
H -22.0 463.6 -81.4
C -188.8 -186.8 76.4
H -227.6 -265.0 141.6
C -36.7 -179.4 87.5

Bonds of each atom but hydrogen, with their lengths:
C2: H12 108.8, H13 109.0, H17 109.0, C23 152.7
O3: C5 133.6, C9 142.5
C5: O3 133.6, N11 133.3, N14 132.9
C6: C8 138.1, N14 133.6, H18 108.3
C8: C6 138.1, H10 107.8, C19 139.6
C9: H1 108.6, O3 142.5, H4 108.6, H20 108.5
N11: C5 133.3, C19 133.1
N14: C5 132.9, C6 133.6
C19: C8 139.6, N11 133.1, C23 150.6
C21: H15 108.9, H16 109.0, H22 109.0, C23 152.7
C23: C2 152.7, H7 109.2, C19 150.6, C21 152.7

Aromatic bonds: C5:N11, C5:N14, C6:C8, C6:N14, C8:C19, N11:C19

SMILES: COc1nccc(C(C)C)n1

Atoms in the order of the SMILES: C9, O3, C5, N14, C6, C8, C19, C23, C2, C21, N11

12
C4H5NO2
H 278.6 -73.9 -85.4
N -178.3 235.7 232.1
O 109.3 -135.6 -34.2
C -118.0 156.5 172.9
H -169.1 57.8 -66.5
C -5.8 -86.0 -98.9
H -68.3 -174.4 -112.8
O 207.7 -28.4 -38.7
C -42.7 58.6 101.0
H 20.4 -47.0 -197.6
H 46.3 19.9 148.4
C -80.1 17.0 -20.2

Bonds of each atom but hydrogen, with their lengths:
N2: C4 115.8
O3: C6 141.0, O8 145.6
C4: N2 115.8, C9 142.9
C6: O3 141.0, H7 109.2, H10 109.3, C12 149.4
O8: H1 96.3, O3 145.6
C9: C4 142.9, H11 108.0, C12 133.5
C12: H5 108.3, C6 149.4, C9 133.5

Double bond: C9=C12
Triple bond: N2#C4

SMILES: N#C/C=C/COO

Atoms in the order of the SMILES: N2, C4, C9, C12, C6, O3, O8

25
C9H14O2
H 174.4 -56.9 -43.2
O 269.7 30.7 119.7
H -96.9 0.8 116.3
H -371.9 121.2 -225.5
H 186.3 159.3 248.3
C 151.7 81.6 180.3
C -281.6 73.2 -263.3
C 245.9 -81.7 35.7
H 101.6 4.0 238.8
O -152.3 -84.2 -140.2
C -159.8 135.6 -46.1
H -228.5 147.2 -323.4
C 197.3 -201.2 111.5
C -64.8 86.4 57.9
C -193.8 29.2 -149.2
C 56.3 137.4 79.3
H -119.6 222.7 -98.2
H -307.6 -12.1 -325.1
H 52.0 -351.3 138.9
H 91.9 220.5 19.2
H -254.4 168.0 -1.5
H 17.9 -228.7 4.3
H 260.6 -236.0 192.4
H 342.5 -102.4 -10.2
C 83.0 -263.7 83.6

Bonds of each atom but hydrogen, with their lengths:
O2: C6 142.1, C8 142.3
C6: O2 142.1, H5 108.9, H9 109.3, C16 149.7
C7: H4 109.0, H12 109.1, C15 150.5, H18 108.5
C8: H1 109.3, O2 142.3, C13 149.6, H24 108.9
O10: C15 121.1
C11: C14 149.2, C15 152.0, H17 109.2, H21 109.5
C13: C8 149.6, H23 108.5, C25 133.2
C14: H3 108.5, C11 149.2, C16 133.1
C15: C7 150.5, O10 121.1, C11 152.0
C16: C6 149.7, C14 133.1, H20 108.6
C25: C13 133.2, H19 108.1, H22 108.4

Double bonds: O10=C15, C13=C25, C14=C16

SMILES: C=CCOC/C=C/CC(C)=O

Atoms in the order of the SMILES: C25, C13, C8, O2, C6, C16, C14, C11, C15, C7, O10

31
C14H13N3O
C -126.4 -119.6 -89.4
H -44.7 198.0 22.3
H 141.6 -148.1 -23.7
H 4.8 33.7 -370.9
C 63.3 -62.0 294.8
C 34.9 98.8 -290.0
C -38.2 104.2 -171.7
H -136.0 -20.4 364.1
H 246.7 -110.8 194.6
C 148.4 177.9 -303.1
C -134.2 -69.2 155.7
H -241.2 -57.6 145.2
H 71.4 12.3 483.8
H -228.6 65.7 -81.4
O -252.0 -184.5 -78.3
C 79.9 -120.4 60.7
H 158.9 332.8 -18.7
C 139.7 -98.7 184.1
C -41.1 -195.2 -184.2
C -159.3 18.1 -150.7
N 23.6 -254.8 -259.3
C 7.6 190.1 -72.2
H 206.4 174.8 -394.4
H -238.4 -267.5 -31.6
H -211.6 0.6 -244.7
N 122.2 -46.5 419.9
H 220.2 -24.0 418.0
C 122.0 265.3 -95.0
C -57.6 -105.9 45.0
C -75.0 -47.8 279.1
N 192.9 260.5 -208.0

Bonds of each atom but hydrogen, with their lengths:
C1: O15 141.8, C19 148.3, C20 154.3, C29 151.6
C5: C18 139.4, N26 139.1, C30 139.9
C6: H4 108.1, C7 139.2, C10 139.0
C7: C6 139.2, C20 150.1, C22 139.2
C10: C6 139.0, H23 108.2, N31 133.6
C11: H12 108.1, C29 139.5, C30 138.5
O15: C1 141.8, H24 96.2
C16: H3 108.2, C18 138.8, C29 139.2
C18: C5 139.4, H9 108.2, C16 138.8
C19: C1 148.3, N21 115.7
C20: C1 154.3, C7 150.1, H14 109.0, H25 109.0
N21: C19 115.7
C22: H2 108.3, C7 139.2, C28 138.8
N26: C5 139.1, H13 100.6, H27 100.6
C28: H17 108.3, C22 138.8, N31 133.5
C29: C1 151.6, C11 139.5, C16 139.2
C30: C5 139.9, H8 108.2, C11 138.5
N31: C10 133.6, C28 133.5

Triple bond: C19#N21
Aromatic bonds: C5:C18, C5:C30, C6:C7, C6:C10, C7:C22, C10:N31, C11:C29, C11:C30, C16:C18, C16:C29, C22:C28, C28:N31

SMILES: N#C[C@](O)(Cc1ccncc1)c1ccc(N)cc1

Atoms in the order of the SMILES: N21, C19, C1, O15, C20, C7, C22, C28, N31, C10, C6, C29, C16, C18, C5, N26, C30, C11